Computed deprotonation enthalpies of C=Cc1cnc(N)nc1 (isolated molecules, 298.15 K, machine-learned potential, ±2 kJ/mol)

ion formed: atom, deprotonation enthalpy (kJ/mol)
C=Cc1cnc([NH-])nc1: N, 1489.4